Conformers (calculated, gas phase, atoms numbered as in the SMILES, hydrogens last, ±0.004 eV)

CC(=O)c1ccc2cc(C3CC3)oc2c1

conformer,shape,relative energy (eV)
1,C1-C2-C4-C5 -180°; C8-C9-C10-C11 145°,0.000
2,C1-C2-C4-C5 -1°; C8-C9-C10-C11 -85°,0.037
3,C1-C2-C4-C5 0°; C8-C9-C10-C11 -35°,0.060
4,C1-C2-C4-C5 180°; C8-C9-C10-C11 -35°,0.063

CC(=O)c1ccc2cc(F)oc2c1

conformer,shape,relative energy (eV)
1,C1-C2-C4-C5 0°,0.000
2,C1-C2-C4-C5 -180°,0.005